# Starfish cut from calcium oxide, Ca12O12, computed

Root-mean-square spreads of the atoms along three axes (Å): as cut 3.3 × 2.2 × 1.3, relaxed 2.2 × 2.0 × 1.4

Energy released: 27.6 eV, ±2%

As cut (Å):
O -7.04 -0.04 -0.01
Ca -4.68 -0.02 0.01
O -2.33 -4.70 0.03
O -2.33 0.01 -0.03
Ca -2.32 -0.02 2.33
Ca -0.05 -4.70 -0.00
O -0.04 -2.32 -0.00
Ca 0.02 -2.34 2.37
O 0.02 -0.01 -2.34
Ca 0.01 0.01 -0.04
O -0.03 -0.03 2.37
O 0.01 2.36 -0.02
Ca -0.00 2.35 2.33
Ca 0.00 4.71 -0.02
Ca 2.33 -2.31 0.01
Ca 2.37 -0.02 -2.38
O 2.36 0.01 -0.01
Ca 2.32 0.00 2.36
Ca 2.32 2.37 0.03
O 2.31 2.39 2.32
O 4.72 -2.35 0.01
O 4.73 2.36 0.01
Ca 4.71 4.63 0.01
O 7.07 4.69 -0.02

Relaxed (Å):
O (-3.34, 1.46, 0.07); Ca (-2.73, 1.12, -1.92); O (-1.60, -2.46, 0.91); O (-1.41, -0.35, -1.18); Ca (-2.33, -0.34, 0.93); Ca (-0.69, -2.39, -1.02); O (1.93, -2.36, 2.54); Ca (-0.19, -2.20, 2.50); O (1.35, -1.66, -0.82); Ca (0.48, 0.42, -0.13); O (-0.23, 0.03, 2.12); O (-0.33, 2.69, 0.41); Ca (0.14, 2.21, 2.52); Ca (-2.40, 3.33, 0.40); Ca (2.92, -2.44, 0.60); Ca (3.11, -0.40, -1.48); O (3.42, -0.20, 0.77); Ca (2.40, -0.22, 2.74); Ca (3.36, 2.08, 0.74); O (2.22, 1.95, 2.57); O (4.27, -2.39, -1.33); O (2.12, 1.60, -1.18); Ca (1.02, 3.46, -1.14); O (3.00, 4.12, -0.31)